# Length of the C-C bond by substituent, computed (gas phase)

| substituent | molecule | length of the C-C bond (Å) |
| --- | --- | --- |
| mercapto | CN(CF)C(=O)CS | 1.515 |
| hydroxymethyl | CN(CF)C(=O)CCO | 1.516 |
| aminomethyl | CN(CF)C(=O)CCN | 1.516 |
| methyl | CCC(=O)N(C)CF | 1.517 |
| formyl | CN(CF)C(=O)CC=O | 1.517 |
| cyclopropyl | CN(CF)C(=O)CC1CC1 | 1.519 |
| hydroxy | CN(CF)C(=O)CO | 1.523 |
| cyano | CN(CF)C(=O)CC#N | 1.530 |